## Electron affinities of radicals, computed (isolated molecules, 298.15 K, from a machine-learned potential, ±0.5 kcal/mol)

radical: anion, electron affinity (kcal/mol)
[CH2]C(=O)OC1CCC(F)CC1: [CH2-]C(=O)OC1CCC(F)CC1, 44.5